Isomers, computed (isolated molecules, 298.15 K)

**C11H13NO3 (±0.7 kcal/mol)**

isomer	ΔH relative to the lowest isomer listed (kcal/mol)
CN(C)c1cccc(C(=O)CC(=O)O)c1	0.0
COC(O)(Cc1ccc(C#N)cc1)OC	17.6
C=CO[C@H](/C=C\NC(C)=O)c1ccco1	43.4
CC[C@H](CC=O)c1ccc([N+](=O)[O-])cc1	67.6
CCC/C(O)=C/c1ccc([N+](=O)[O-])cc1	69.8
CC(C)[C@H]1O[C@H]1c1ccc([N+](=O)[O-])cc1	85.1

**C4H4N2O2 (±0.18 kcal/mol)**

isomer	ΔH relative to the lowest isomer listed (kcal/mol)
CC(=O)O/N=C\C#N	0.0
CC(=O)O/N=C/C#N	0.4

**C13H16O2 (±0.2 kcal/mol)**

isomer	ΔH relative to the lowest isomer listed (kcal/mol)
CC(=O)[C@H]1C[C@H](Cc2ccccc2)CO1	0.0
CC(=O)[C@H]1C[C@@H](Cc2ccccc2)CO1	0.0

**C8H15NO2 (±0.2 kcal/mol)**

isomer	ΔH relative to the lowest isomer listed (kcal/mol)
NC(=O)[C@H]1CCCC[C@@H]1CO	0.0
NC(=O)[C@H]1CCCC[C@H]1CO	2.0

**C9H16N6O3S (±0.8 kcal/mol)**

isomer	ΔH relative to the lowest isomer listed (kcal/mol)
CN(C)[C@H]1N[C@H](C(N)=O)C[C@@H]1S(=O)(=O)c1ncn[nH]1	0.0
CN[C@]1(NC(=O)Nc2nnno2)C[C@@H](CCO)CS1	16.5

**C10H17O2P (±0.2 kcal/mol)**

isomer	ΔH relative to the lowest isomer listed (kcal/mol)
C=C[C@H](O/C=C\CC(C)=O)P(C)C	0.0
C=C[C@H](O/C=C/CC(C)=O)P(C)C	2.6

**C6H13FN2O (±0.2 kcal/mol)**

isomer	ΔH relative to the lowest isomer listed (kcal/mol)
CO/C(CF)=N/CN(C)C	0.0
CO/C(CF)=N\CN(C)C	2.9

**C12H12ClN (±0.2 kcal/mol)**

isomer	ΔH relative to the lowest isomer listed (kcal/mol)
Nc1ccc([C@@H]2C=C[C@H](Cl)C=C2)cc1	0.0
Nc1ccc([C@@H]2C=C[C@@H](Cl)C=C2)cc1	0.4